Geometry, computed (gas phase, Å, at the energy minimum)

25
C7H14O3S
C -0.18 -1.31 0.33
H -1.98 -2.39 0.85
H 2.20 -0.64 -2.48
H 0.33 -2.16 -0.12
C 2.61 -0.81 -1.49
S 1.91 0.35 -0.36
H 0.13 -1.24 1.36
H -0.52 0.80 2.25
C -0.34 1.60 1.54
H -0.52 2.01 -0.56
C -1.69 -1.54 0.25
H -0.06 -0.13 -1.48
H -2.79 1.52 0.41
H 3.68 -0.60 -1.48
O 2.09 1.66 -0.91
H -2.41 0.57 -1.05
C -2.14 0.74 0.01
O -2.41 -0.43 0.75
C 0.16 -0.02 -0.41
H 0.69 1.92 1.63
H -0.98 2.44 1.81
H 2.43 -1.82 -1.14
O 2.42 0.05 0.95
H -1.98 -1.72 -0.79
C -0.68 1.16 0.12
SMILES: C[C@@H]1COCC[C@@H]1S(C)(=O)=O